## Calculated reaction enthalpies from bond strengths (gas phase, 298.15 K, bond dissociation enthalpies in kJ/mol, ±1.9 kJ/mol)

C=CC=C[N+](=O)[O-] + O (water) → C=CC=CO + O=[NH+][O-]
Broken: C-N in C=CC=C[N+](=O)[O-] 303, O-H in O (water) 496
Formed: C-O in C=CC=CO 460, N-H in O=[NH+][O-] 294
ΔH = 799 - 754 = 45 kJ/mol